# Conformers (calculated, gas phase, atoms numbered as in the SMILES, hydrogens last, machine-learned potential, ±0.4 kJ/mol)

## Cc1ccc([C@H]2C[C@H]2/C=C\[C@@H]2CO2)cc1

conformer: shape | relative energy (kJ/mol)
- 1: C4-C5-C6-C7 -144°; C7-C8-C9-C10 -150°; C9-C10-C11-C12 -150° | 0.0
- 2: C4-C5-C6-C7 37°; C7-C8-C9-C10 -149°; C9-C10-C11-C12 -151° | 0.0
- 3: C4-C5-C6-C7 -143°; C7-C8-C9-C10 -146°; C9-C10-C11-C12 -82° | 7.0

## COC(=O)C1=C[C@H]1c1ccc(C)cc1

- 1: C1-O2-C3-O4 -1°; O2-C3-C5-C6 -169°; C6-C7-C8-C9 -148° | 0.0
- 2: C1-O2-C3-O4 0°; O2-C3-C5-C6 7°; C6-C7-C8-C9 -149° | 1.3
- 3: C1-O2-C3-O4 0°; O2-C3-C5-C6 7°; C6-C7-C8-C9 -153° | 1.4
- 4: C1-O2-C3-O4 0°; O2-C3-C5-C6 180°; C6-C7-C8-C9 -57° | 9.1
- 5: C1-O2-C3-O4 179°; O2-C3-C5-C6 11°; C6-C7-C8-C9 -147° | 26.4

## C=CCOC(=O)OCCCl

- 1: C1-C2-C3-O4 0°; C2-C3-O4-C5 180°; C3-O4-C5-O6 0°; O4-C5-O7-C8 179°; C5-O7-C8-C9 81° | 0.0
- 2: C1-C2-C3-O4 -124°; C2-C3-O4-C5 -180°; C3-O4-C5-O6 0°; O4-C5-O7-C8 180°; C5-O7-C8-C9 -81° | 0.3
- 3: C1-C2-C3-O4 -124°; C2-C3-O4-C5 -179°; C3-O4-C5-O6 0°; O4-C5-O7-C8 179°; C5-O7-C8-C9 81° | 0.4
- 4: C1-C2-C3-O4 -1°; C2-C3-O4-C5 -180°; C3-O4-C5-O6 0°; O4-C5-O7-C8 -180°; C5-O7-C8-C9 -78° | 1.0
- 5: C1-C2-C3-O4 -125°; C2-C3-O4-C5 -179°; C3-O4-C5-O6 0°; O4-C5-O7-C8 179°; C5-O7-C8-C9 78° | 1.4

## COC(=O)COC(=O)c1cccc(S(C)(=O)=O)c1

- 1: C1-O2-C3-O4 0°; O2-C3-C5-O6 -175°; C3-C5-O6-C7 73°; C5-O6-C7-O8 6°; O6-C7-C9-C10 9° | 0.0
- 2: C1-O2-C3-O4 0°; O2-C3-C5-O6 176°; C3-C5-O6-C7 -73°; C5-O6-C7-O8 -5°; O6-C7-C9-C10 -180° | 0.2
- 3: C1-O2-C3-O4 -1°; O2-C3-C5-O6 -173°; C3-C5-O6-C7 72°; C5-O6-C7-O8 5°; O6-C7-C9-C10 1° | 1.3
- 4: C1-O2-C3-O4 -2°; O2-C3-C5-O6 -8°; C3-C5-O6-C7 -72°; C5-O6-C7-O8 -3°; O6-C7-C9-C10 177° | 2.0
- 5: C1-O2-C3-O4 3°; O2-C3-C5-O6 13°; C3-C5-O6-C7 70°; C5-O6-C7-O8 1°; O6-C7-C9-C10 -179° | 2.1

## CC(=O)[C@H]1CC(=O)N(CO)C1

- 1: C1-C2-C4-C5 61°; C6-N8-C9-O10 68°; N8-C9-O10-H20 -71° | 0.0
- 2: C1-C2-C4-C5 165°; C6-N8-C9-O10 -68°; N8-C9-O10-H20 71° | 1.9
- 3: C1-C2-C4-C5 66°; C6-N8-C9-O10 -91°; N8-C9-O10-H20 73° | 2.5
- 4: C1-C2-C4-C5 66°; C6-N8-C9-O10 -71°; N8-C9-O10-H20 69° | 2.5
- 5: C1-C2-C4-C5 -56°; C6-N8-C9-O10 -71°; N8-C9-O10-H20 73° | 4.0

## NCC/C=C/c1cccc(Cc2ccccc2)c1

- 1: H19-N1-C2-C3 -178°; N1-C2-C3-C4 66°; C2-C3-C4-C5 -113°; C4-C5-C6-C7 -164°; C9-C10-C11-C12 138° | 0.0
- 2: H19-N1-C2-C3 63°; N1-C2-C3-C4 65°; C2-C3-C4-C5 -110°; C4-C5-C6-C7 164°; C9-C10-C11-C12 -140° | 0.8
- 3: H19-N1-C2-C3 -177°; N1-C2-C3-C4 66°; C2-C3-C4-C5 -113°; C4-C5-C6-C7 169°; C9-C10-C11-C12 -47° | 1.2
- 4: H19-N1-C2-C3 54°; N1-C2-C3-C4 -64°; C2-C3-C4-C5 111°; C4-C5-C6-C7 7°; C9-C10-C11-C12 -115° | 1.5
- 5: H19-N1-C2-C3 -61°; N1-C2-C3-C4 67°; C2-C3-C4-C5 -109°; C4-C5-C6-C7 19°; C9-C10-C11-C12 -83° | 2.4